Computed conformers (gas phase, atoms numbered as in the SMILES, hydrogens last, ±0.004 eV)

CO[C@]12CCC[C@H](/N=C\c3cncnc3C)[C@H]1CCC2

conformer	shape	ΔE (eV)
1	C1-O2-C3-C4 -54°; C6-C7-N8-C9 119°; N8-C9-C10-C11 -57°; O2 on C3 equatorial; C20 on C3 axial; N8 on C7 equatorial; C18 on C17 equatorial	0.000
2	C1-O2-C3-C4 -59°; C6-C7-N8-C9 166°; N8-C9-C10-C11 -69°; O2 on C3 axial; C20 on C3 equatorial; N8 on C7 axial; C18 on C17 axial	0.113
3	C1-O2-C3-C4 -175°; C6-C7-N8-C9 117°; N8-C9-C10-C11 -55°; O2 on C3 equatorial; C20 on C3 axial; N8 on C7 equatorial; C18 on C17 equatorial	0.139
4	C1-O2-C3-C4 -51°; C6-C7-N8-C9 160°; N8-C9-C10-C11 -68°	0.191

N#CCC(=O)OCC(F)F

conformer	shape	ΔE (eV)
1	C2-C3-C4-O5 2°; C3-C4-O6-C7 -178°; C4-O6-C7-C8 -80°; O6-C7-C8-F9 -61°	0.000
2	C2-C3-C4-O5 -135°; C3-C4-O6-C7 -178°; C4-O6-C7-C8 -79°; O6-C7-C8-F9 -177°	0.004
3	C2-C3-C4-O5 -141°; C3-C4-O6-C7 179°; C4-O6-C7-C8 -177°; O6-C7-C8-F9 -174°	0.005
4	C2-C3-C4-O5 3°; C3-C4-O6-C7 -178°; C4-O6-C7-C8 178°; O6-C7-C8-F9 175°	0.019

O=Cc1[nH]nnc1CCO

conformer	shape	ΔE (eV)
1	O1-C2-C3-N4 1°; N6-C7-C8-C9 34°; C7-C8-C9-O10 -69°; C8-C9-O10-H17 60°; hydrogen bond O10-H···N6 2.09 Å	0.000
2	O1-C2-C3-N4 0°; N6-C7-C8-C9 -101°; C7-C8-C9-O10 -66°; C8-C9-O10-H17 174°	0.015
3	O1-C2-C3-N4 0°; N6-C7-C8-C9 60°; C7-C8-C9-O10 180°; C8-C9-O10-H17 175°	0.103
4	O1-C2-C3-N4 -180°; N6-C7-C8-C9 -21°; C7-C8-C9-O10 67°; C8-C9-O10-H17 -65°; hydrogen bond O10-H···N6 2.12 Å	0.109

Nc1ccc(/C=C/[C@H]2CC[C@@H](S(N)(=O)=O)O2)cc1

conformer	shape	ΔE (eV)
1	H19-N1-C2-C3 157°; C4-C5-C6-C7 1°; C6-C7-C8-C9 125°; C10-C11-S12-N13 169°; C11-S12-N13-H31 -58°	0.000
2	H19-N1-C2-C3 26°; C4-C5-C6-C7 166°; C6-C7-C8-C9 -120°; C10-C11-S12-N13 171°; C11-S12-N13-H31 -107°	0.120
3	H19-N1-C2-C3 -156°; C4-C5-C6-C7 -175°; C6-C7-C8-C9 -120°; C10-C11-S12-N13 48°; C11-S12-N13-H31 -134°	0.125
4	H19-N1-C2-C3 -26°; C4-C5-C6-C7 -164°; C6-C7-C8-C9 -106°; C10-C11-S12-N13 178°; C11-S12-N13-H31 126°	0.128
5	H19-N1-C2-C3 27°; C4-C5-C6-C7 -14°; C6-C7-C8-C9 13°; C10-C11-S12-N13 173°; C11-S12-N13-H31 132°	0.137

C#C[C@H](C=C)OC/C=C/CCO

conformer	shape	ΔE (eV)
1	C2-C3-C4-C5 5°; C2-C3-O6-C7 -68°; C3-O6-C7-C8 179°; O6-C7-C8-C9 1°; C8-C9-C10-C11 108°	0.000
2	C2-C3-C4-C5 -128°; C2-C3-O6-C7 -68°; C3-O6-C7-C8 177°; O6-C7-C8-C9 -6°; C8-C9-C10-C11 -108°	0.015
3	C2-C3-C4-C5 122°; C2-C3-O6-C7 -167°; C3-O6-C7-C8 69°; O6-C7-C8-C9 -121°; C8-C9-C10-C11 108°	0.025
4	C2-C3-C4-C5 4°; C2-C3-O6-C7 -67°; C3-O6-C7-C8 176°; O6-C7-C8-C9 120°; C8-C9-C10-C11 15°	0.055
5	C2-C3-C4-C5 2°; C2-C3-O6-C7 62°; C3-O6-C7-C8 -176°; O6-C7-C8-C9 -125°; C8-C9-C10-C11 -123°	0.065

C=C(Oc1cccnn1)c1ccc(C=O)cc1/N=C\c1cnon1

conformer	shape	ΔE (eV)
1	C1-C2-O3-C4 121°; C2-O3-C4-C5 172°; C1-C2-C10-C11 -56°; C12-C13-C14-O15 -179°; C16-C17-N18-C19 -81°	0.000
2	C1-C2-O3-C4 -118°; C2-O3-C4-C5 -177°; C1-C2-C10-C11 -144°; C12-C13-C14-O15 179°; C16-C17-N18-C19 -74°	0.001
3	C1-C2-O3-C4 -135°; C2-O3-C4-C5 -160°; C1-C2-C10-C11 48°; C12-C13-C14-O15 -179°; C16-C17-N18-C19 -101°	0.075
4	C1-C2-O3-C4 55°; C2-O3-C4-C5 -167°; C1-C2-C10-C11 48°; C12-C13-C14-O15 -1°; C16-C17-N18-C19 -112°	0.114